# Geometry and vibrations (calculated, gas phase, Å, at the energy minimum)

## C=C[C@@H](N)OC/C=C\C(C)C, C9H17NO

Vibrational wavenumbers, cm⁻¹: 24, 41, 50, 98, 120, 156, 210, 231, 242, 271, 294, 336, 346, 390, 415, 447, 495, 536, 572, 628, 692, 780, 803, 835, 876, 933, 943, 956, 957, 975, 1002, 1015, 1022, 1048, 1097, 1121, 1137, 1147, 1186, 1198, 1209, 1273, 1300, 1315, 1330, 1347, 1382, 1389, 1402, 1418, 1422, 1448, 1459, 1494, 1497, 1509, 1514, 1517, 1657, 1698, 1709, 3023, 3028, 3031, 3036, 3056, 3096, 3102, 3108, 3112, 3118, 3119, 3159, 3160, 3182, 3257, 3510, 3607
Zero-point energy: 656 kJ/mol
Entropy at 298.15 K (vibrations below 60 cm^-1 counted as 60): 472.9 J/(mol K)
Rotational constants (GHz): 2.129, 0.536, 0.481

28
C=C[C@@H](N)OC/C=C\C(C)C
H -2.1775 -2.4577 -2.0960
N 0.0328 0.6935 2.1313
C 0.6248 1.4740 1.0725
H -0.6909 -3.3872 -2.2914
H -1.7592 1.8665 -1.1331
H -1.2781 -1.4386 -0.0242
O -0.2994 2.1193 0.2079
C -1.3519 -2.9219 -1.5583
H 1.2503 -3.0394 -0.6259
H -1.7528 -3.7094 -0.9204
H 0.6645 -1.2214 -2.3935
C 0.5370 -2.5745 0.0568
H 1.2388 0.7862 0.4818
H 2.2207 2.1470 2.3943
C -0.5822 -1.8939 -0.7313
C -0.1987 0.4835 -1.5784
H 0.1338 -3.3547 0.7027
C -1.0559 1.2280 -0.6007
C 1.4340 3.8272 1.4063
H -0.4689 -0.1079 1.7759
C 1.5030 2.5272 1.6789
H 0.3271 1.1082 -2.2917
H 2.0988 4.5261 1.8925
H -1.6403 0.5481 0.0228
H -0.6037 1.2621 2.6744
C -0.0042 -0.8378 -1.6265
H 0.7168 4.2097 0.6962
H 1.0812 -1.8623 0.6769

## CC(=O)N(c1cccc(/C=N/O)c1C=O)C(C)(F)F, C12H12F2N2O3

Vibrational wavenumbers, cm⁻¹: 27, 43, 56, 78, 86, 91, 107, 136, 152, 187, 199, 206, 265, 276, 288, 302, 325, 350, 364, 372, 392, 402, 427, 439, 496, 509, 536, 555, 574, 626, 634, 656, 667, 708, 751, 811, 848, 889, 906, 928, 957, 962, 971, 999, 1003, 1022, 1062, 1067, 1096, 1114, 1174, 1190, 1215, 1228, 1243, 1276, 1297, 1316, 1329, 1377, 1412, 1414, 1436, 1450, 1484, 1489, 1492, 1499, 1501, 1508, 1620, 1640, 1678, 1746, 1754, 3009, 3073, 3074, 3127, 3156, 3167, 3175, 3179, 3184, 3195, 3211, 3834
Zero-point energy: 605 kJ/mol
Entropy at 298.15 K (vibrations below 60 cm^-1 counted as 60): 575.3 J/(mol K)
Rotational constants (GHz): 0.650, 0.262, 0.239

31
CC(=O)N(c1cccc(/C=N/O)c1C=O)C(C)(F)F
H -0.7684 2.7373 2.7237
N -1.3428 -0.6019 -0.3373
F -1.6534 -2.8423 -0.5765
H 1.8285 0.3176 -2.0027
H -2.3044 -1.9387 -2.7847
C -1.6558 -1.8274 0.3245
H -0.7997 -1.4545 2.2551
H -3.3072 -0.5010 -3.0355
H -3.5428 -1.5346 -1.5998
H 1.5928 3.0711 2.0699
C -1.0869 1.1505 1.3168
O -1.3764 0.7692 -2.1206
C 2.9845 1.7664 0.2685
C 0.8112 0.5427 -0.0602
C -0.5165 0.3586 0.3275
N 3.6736 0.8810 -0.3425
C -2.8163 -1.1167 -2.2893
C 0.9952 2.3132 1.5815
C -0.3270 2.1233 1.9526
O 4.9817 1.3174 -0.5326
O 1.2350 -1.4607 -1.2652
H 5.3955 0.5667 -0.9654
C 1.3527 -0.2593 -1.1992
F -2.9484 -1.7822 0.7949
H -2.1275 1.0012 1.5694
H 0.2842 -2.2383 1.0785
C -1.8035 -0.2430 -1.6039
C 1.5743 1.5324 0.5791
H 3.4473 2.6947 0.5940
C -0.7337 -2.1849 1.4552
H -1.0456 -3.1579 1.8244

## CO[C@@H]1[C@@H](S(C)(=O)=O)CCN1C, C7H15NO3S

Vibrational wavenumbers, cm⁻¹: 36, 60, 107, 128, 151, 162, 183, 211, 223, 230, 278, 282, 327, 337, 391, 422, 468, 531, 570, 604, 655, 754, 838, 865, 938, 941, 970, 984, 986, 998, 1063, 1085, 1114, 1115, 1148, 1166, 1186, 1192, 1216, 1223, 1256, 1256, 1291, 1311, 1318, 1357, 1363, 1367, 1397, 1413, 1449, 1458, 1461, 1485, 1495, 1503, 1507, 1515, 1519, 1533, 2994, 3008, 3012, 3022, 3068, 3068, 3083, 3089, 3090, 3094, 3122, 3139, 3147, 3172, 3186
Zero-point energy: 602 kJ/mol
Entropy at 298.15 K (vibrations below 60 cm^-1 counted as 60): 474.4 J/(mol K)
Rotational constants (GHz): 1.219, 0.662, 0.559

27
CO[C@@H]1[C@@H](S(C)(=O)=O)CCN1C
H 0.0416 1.4795 0.2280
H -1.1018 -1.1630 2.4866
H 2.1428 2.0077 -2.4957
N -1.1795 -0.0244 -0.5576
H 2.5726 1.4128 -0.8785
H 1.9532 -0.5196 -0.0240
H -1.7787 0.8120 -2.4169
H -1.8482 -1.9849 -0.8918
H -2.1978 1.7459 -0.9704
O 1.6753 -1.5334 2.5844
O 1.7071 0.9313 2.2644
H -0.4510 -0.0845 3.7521
C 0.1088 0.5686 -0.3767
C 1.7653 1.8144 -1.4965
C -0.5721 -0.2361 2.6818
H -3.0822 0.2635 -1.3413
C 0.2036 -1.8598 -0.1167
H -1.0825 0.6055 2.2247
H 0.8852 -2.5314 -0.6305
C -0.9437 -1.3907 -1.0132
S 1.0760 -0.3421 2.0547
O 0.6953 0.8992 -1.6283
C -2.1035 0.7391 -1.3750
H -0.6520 -1.4170 -2.0698
H -0.1688 -2.3877 0.7590
H 1.4238 2.7506 -1.0475
C 0.9111 -0.5556 0.2946

## CO[C@@H]1[C@H](S(C)(=O)=O)CCN1C, C7H15NO3S

Vibrational wavenumbers, cm⁻¹: 40, 78, 86, 133, 135, 166, 174, 210, 245, 251, 259, 290, 309, 342, 373, 396, 484, 532, 574, 612, 660, 758, 815, 862, 914, 950, 970, 973, 992, 1014, 1068, 1079, 1100, 1130, 1149, 1163, 1186, 1199, 1213, 1225, 1245, 1284, 1296, 1306, 1318, 1345, 1358, 1364, 1395, 1404, 1455, 1458, 1474, 1483, 1496, 1504, 1504, 1517, 1523, 1532, 2986, 2991, 3016, 3068, 3076, 3082, 3086, 3088, 3090, 3096, 3121, 3137, 3144, 3170, 3196
Zero-point energy: 602 kJ/mol
Entropy at 298.15 K (vibrations below 60 cm^-1 counted as 60): 474.2 J/(mol K)
Rotational constants (GHz): 1.382, 0.665, 0.538

27
CO[C@@H]1[C@H](S(C)(=O)=O)CCN1C
H 1.3377 2.5199 -1.4305
O 0.6473 0.8123 -0.5963
H -1.9910 -1.0802 0.1128
N 0.4955 -1.5579 -0.7676
C -0.2842 -1.2528 1.4482
H -0.7574 -0.1883 -1.7236
H -1.2518 2.8980 2.0719
C -1.1310 -0.4830 0.4186
C 1.5753 -1.6671 -1.7266
S -1.9350 1.0003 0.9853
C -0.7447 1.9557 1.8751
H 1.0932 -2.8381 0.7832
H 2.3756 -0.9419 -1.5384
H 1.9967 -2.6697 -1.6787
H 1.1862 -1.5108 -2.7321
H 1.0033 1.2314 -2.6015
H -0.8663 -2.0529 1.8950
O -2.3107 1.7435 -0.1863
H 1.8148 -1.2229 0.8592
C -0.2108 -0.3101 -0.7878
C 0.6512 1.7179 -1.6887
C 0.9002 -1.7792 0.6193
H 0.1317 2.1020 1.2532
H -0.5040 1.4623 2.8112
H 0.0650 -0.6104 2.2528
H -0.3453 2.1304 -1.8516
O -2.9414 0.5918 1.9238